Conformers (computed, gas phase, atoms numbered as in the SMILES, hydrogens last, machine-learned potential, ±0.4 kJ/mol):

CC(C)(C)c1ccc(Cc2ccccc2)[nH]1

| conformer | shape | relative energy (kJ/mol) |
| --- | --- | --- |
| 1 | C1-C2-C5-C6 121°; C7-C8-C9-C10 137°; C8-C9-C10-C11 -59° | 0.0 |
| 2 | C1-C2-C5-C6 5°; C7-C8-C9-C10 145°; C8-C9-C10-C11 110° | 0.2 |
| 3 | C1-C2-C5-C6 124°; C7-C8-C9-C10 -122°; C8-C9-C10-C11 40° | 0.3 |
| 4 | C1-C2-C5-C6 128°; C7-C8-C9-C10 -122°; C8-C9-C10-C11 62° | 0.8 |
| 5 | C1-C2-C5-C6 -1°; C7-C8-C9-C10 -7°; C8-C9-C10-C11 93° | 5.6 |

COC/C=C/CSC

| conformer | shape | relative energy (kJ/mol) |
| --- | --- | --- |
| 1 | C1-O2-C3-C4 176°; O2-C3-C4-C5 124°; C4-C5-C6-S7 114°; C5-C6-S7-C8 -66° | 0.0 |
| 2 | C1-O2-C3-C4 -75°; O2-C3-C4-C5 122°; C4-C5-C6-S7 114°; C5-C6-S7-C8 -69° | 0.1 |
| 3 | C1-O2-C3-C4 -71°; O2-C3-C4-C5 121°; C4-C5-C6-S7 -114°; C5-C6-S7-C8 66° | 0.5 |
| 4 | C1-O2-C3-C4 -178°; O2-C3-C4-C5 -124°; C4-C5-C6-S7 113°; C5-C6-S7-C8 -67° | 1.3 |
| 5 | C1-O2-C3-C4 80°; O2-C3-C4-C5 11°; C4-C5-C6-S7 111°; C5-C6-S7-C8 -66° | 2.7 |